**Bond strengths, calculated (isolated molecules, 298.15 K, ±0.5 kcal/mol)**

**COCCC=COC(F)(F)F**

{"bond": "C-O", "radicals_formed": "[CH3] (methyl radical) + [O]CCC=COC(F)(F)F", "bond_dissociation_enthalpy_kcal_per_mol": 84.2}
{"bond": "C-O", "radicals_formed": "C[O] (methoxy radical) + [CH2]CC=COC(F)(F)F", "bond_dissociation_enthalpy_kcal_per_mol": 86.7}
{"bond": "C-C", "radicals_formed": "[CH2]OC + [CH2]C=COC(F)(F)F", "bond_dissociation_enthalpy_kcal_per_mol": 72.1}
{"bond": "C-C", "radicals_formed": "[CH2]COC + [CH]=COC(F)(F)F", "bond_dissociation_enthalpy_kcal_per_mol": 105.6}
{"bond": "C-O", "radicals_formed": "[CH]=CCCOC + [O]C(F)(F)F", "bond_dissociation_enthalpy_kcal_per_mol": 110.8}
{"bond": "C-O", "radicals_formed": "COCCC=C[O] + F[C](F)F", "bond_dissociation_enthalpy_kcal_per_mol": 78.0}
{"bond": "C-F", "radicals_formed": "COCCC=CO[C](F)F + [F] (fluorine atom)", "bond_dissociation_enthalpy_kcal_per_mol": 127.9}
{"bond": "C-H", "radicals_formed": "[CH2]OCCC=COC(F)(F)F + [H] (hydrogen atom)", "bond_dissociation_enthalpy_kcal_per_mol": 96.5}
{"bond": "C-H", "radicals_formed": "CO[CH]CC=COC(F)(F)F + [H] (hydrogen atom)", "bond_dissociation_enthalpy_kcal_per_mol": 95.9}
{"bond": "C-H", "radicals_formed": "COC[CH]C=COC(F)(F)F + [H] (hydrogen atom)", "bond_dissociation_enthalpy_kcal_per_mol": 87.5}
{"bond": "C-H", "radicals_formed": "COCC[C]=COC(F)(F)F + [H] (hydrogen atom)", "bond_dissociation_enthalpy_kcal_per_mol": 111.9}
{"bond": "C-H", "radicals_formed": "COCCC=[C]OC(F)(F)F + [H] (hydrogen atom)", "bond_dissociation_enthalpy_kcal_per_mol": 112.4}

**O=C(O)C1CC(=O)N(Cl)C1**

{"bond": "C-O", "radicals_formed": "O=[C]C1CC(=O)N(Cl)C1 + [OH] (hydroxyl radical)", "bond_dissociation_enthalpy_kcal_per_mol": 110.2}
{"bond": "C-C", "radicals_formed": "O=[C]O + O=C1C[CH]CN1Cl", "bond_dissociation_enthalpy_kcal_per_mol": 89.7}
{"bond": "Cl-N", "radicals_formed": "O=C1CC(C(=O)O)C[N]1 + [Cl] (chlorine atom)", "bond_dissociation_enthalpy_kcal_per_mol": 63.2}
{"bond": "O-H", "radicals_formed": "[O]C(=O)C1CC(=O)N(Cl)C1 + [H] (hydrogen atom)", "bond_dissociation_enthalpy_kcal_per_mol": 110.4}
{"bond": "C-H", "radicals_formed": "O=C(O)[C]1CC(=O)N(Cl)C1 + [H] (hydrogen atom)", "bond_dissociation_enthalpy_kcal_per_mol": 91.0}
{"bond": "C-H", "radicals_formed": "O=C(O)C1[CH]C(=O)N(Cl)C1 + [H] (hydrogen atom)", "bond_dissociation_enthalpy_kcal_per_mol": 95.9}
{"bond": "C-H", "radicals_formed": "O=C(O)C1[CH]N(Cl)C(=O)C1 + [H] (hydrogen atom)", "bond_dissociation_enthalpy_kcal_per_mol": 94.4}